Geometry (computed, isolated molecules, Å, at the energy minimum):

21
C8H10O3
H 1.79 -0.10 2.45
O 0.53 -0.12 -4.35
C -0.32 -0.50 2.21
O -0.28 -0.66 3.55
O -1.34 -0.63 1.57
H -2.28 -0.23 3.92
H 1.05 1.93 -4.21
H -0.62 -0.20 -0.54
C 1.31 0.09 0.41
H -1.35 -1.06 5.21
H -1.07 0.02 -2.96
H -0.63 1.58 -4.87
C 0.41 0.06 -0.72
H 2.34 0.33 0.19
C 0.20 1.26 -4.25
C 0.83 0.35 -1.95
H 1.87 0.61 -2.14
C -0.05 0.36 -3.13
C 1.02 -0.15 1.70
H -1.90 -1.95 3.76
C -1.54 -1.00 4.14

Structure: COC(=O)/C=C\C=C\[C@H]1CO1